Vibrations of C=Cc1cc(OC)c2[nH]nnc2c1C, C10H11N3O, calculated (gas phase, harmonic)

Harmonic vibrations (cm^-1): 48, 83, 114, 134, 162, 171, 219, 223, 244, 275, 284, 347, 395, 415, 456, 496, 520, 561, 600, 609, 694, 707, 715, 742, 787, 862, 892, 920, 1002, 1019, 1020, 1045, 1053, 1058, 1094, 1113, 1184, 1190, 1229, 1249, 1261, 1311, 1339, 1358, 1404, 1422, 1424, 1453, 1467, 1487, 1504, 1505, 1506, 1518, 1553, 1658, 1669, 1682, 3026, 3042, 3097, 3105, 3144, 3153, 3164, 3175, 3219, 3243, 3679
Zero-point energy: 523.4 kJ/mol
Entropy at 298.15 K (vibrations below 60 cm^-1 counted as 60): 463.2 J/(mol K)
Rotational constants (GHz): 0.840, 0.707, 0.387